Molecules relaxed and distorted, calculated positions (Å). Atoms in the order of the SMILES, hydrogens last

CC(=O)O[C@@H]1O[C@H]1CF

Relaxed:
atom	x (Å)	y (Å)	z (Å)
C1	-3.121	0.418	-0.166
C2	-1.900	-0.431	-0.015
O3	-1.872	-1.609	0.201
O4	-0.771	0.326	-0.154
C5	0.421	-0.370	0.024
O6	0.953	-0.330	1.325
C7	1.603	0.428	0.284
C8	2.970	-0.069	-0.068
F9	3.366	0.511	-1.260
H10	-3.194	1.083	0.693
H11	-3.043	1.035	-1.057
H12	-3.997	-0.218	-0.213
H13	0.451	-1.332	-0.467
H14	1.479	1.501	0.363
H15	2.966	-1.151	-0.189
H16	3.691	0.207	0.700

0.462 eV higher:
atom	x (Å)	y (Å)	z (Å)
C1	-3.094	0.403	-0.159
C2	-1.933	-0.423	-0.024
O3	-1.841	-1.627	0.174
O4	-0.811	0.312	-0.164
C5	0.447	-0.348	0.016
O6	0.996	-0.308	1.381
C7	1.590	0.394	0.295
C8	2.985	-0.072	-0.083
F9	3.368	0.479	-1.218
H10	-3.205	1.068	0.691
H11	-3.051	1.058	-1.064
H12	-3.999	-0.251	-0.175
H13	0.468	-1.334	-0.465
H14	1.495	1.506	0.380
H15	2.971	-1.137	-0.202
H16	3.661	0.216	0.704

CC(=O)NCC(=O)O/N=C\Br

1.314 eV higher:
atom	x (Å)	y (Å)	z (Å)
C1	-3.443	1.105	-0.546
C2	-2.373	0.417	0.221
O3	-2.630	-0.248	1.266
N4	-1.186	0.343	-0.330
C5	-0.064	-0.292	0.416
C6	1.260	-0.043	-0.373
O7	1.318	0.543	-1.367
O8	2.212	-0.725	0.376
N9	3.436	-0.540	-0.276
C10	4.316	-1.065	0.285
Br11	4.190	-2.122	1.920
H12	-3.846	1.849	0.099
H13	-3.012	1.577	-1.611
H14	-4.297	0.407	-0.830
H15	-0.939	0.892	-1.182
H16	-0.245	-1.324	0.498
H17	0.038	0.150	1.426
H18	5.366	-0.977	-0.144

Relaxed:
atom	x (Å)	y (Å)	z (Å)
C1	-3.450	1.102	-0.608
C2	-2.413	0.375	0.209
O3	-2.679	-0.192	1.254
N4	-1.151	0.387	-0.287
C5	-0.088	-0.260	0.428
C6	1.194	-0.051	-0.332
O7	1.314	0.552	-1.353
O8	2.205	-0.674	0.348
N9	3.438	-0.522	-0.294
C10	4.371	-1.106	0.333
Br11	4.231	-2.076	1.930
H12	-3.905	1.867	0.017
H13	-3.040	1.563	-1.503
H14	-4.228	0.396	-0.889
H15	-0.916	0.865	-1.139
H16	-0.270	-1.330	0.540
H17	0.021	0.143	1.436
H18	5.361	-1.041	-0.089